Conformers of CN(CCN)C(=O)Cc1ccco1, computed (isolated molecules, atoms numbered as in the SMILES, hydrogens last, ±0.4 kJ/mol):

conformer: shape | energy above the lowest (kJ/mol)
1: C1-N2-C3-C4 61°; N2-C3-C4-N5 58°; C3-C4-N5-H21 62°; C1-N2-C6-O7 -1°; N2-C6-C8-C9 73° | 0.00
2: C1-N2-C3-C4 66°; N2-C3-C4-N5 48°; C3-C4-N5-H21 51°; C1-N2-C6-O7 -167°; N2-C6-C8-C9 72° | 2.26
3: C1-N2-C3-C4 106°; N2-C3-C4-N5 -58°; C3-C4-N5-H21 73°; C1-N2-C6-O7 173°; N2-C6-C8-C9 67° | 2.79
4: C1-N2-C3-C4 95°; N2-C3-C4-N5 -64°; C3-C4-N5-H21 168°; C1-N2-C6-O7 -175°; N2-C6-C8-C9 72° | 3.49
5: C1-N2-C3-C4 60°; N2-C3-C4-N5 65°; C3-C4-N5-H21 -57°; C1-N2-C6-O7 -3°; N2-C6-C8-C9 81° | 5.40